Computed conformers (isolated molecules, atoms numbered as in the SMILES, hydrogens last, ±0.4 kJ/mol)

NC(=O)n1ccnc1Sc1nnc(CCO)[nH]1

| conformer | shape | relative energy (kJ/mol) |
| --- | --- | --- |
| 1 | H18-N1-C2-O3 0°; N1-C2-N4-C5 -149°; N7-C8-S9-C10 94°; C8-S9-C10-N11 78°; N12-C13-C14-C15 -132°; hydrogen bond N1-H···N11 1.94 Å; hydrogen bond N17-H···O16 2.19 Å | 0.00 |
| 2 | H18-N1-C2-O3 1°; N1-C2-N4-C5 152°; N7-C8-S9-C10 -95°; C8-S9-C10-N11 -85°; N12-C13-C14-C15 -133°; hydrogen bond N1-H···N11 1.96 Å; hydrogen bond N17-H···O16 2.22 Å | 1.66 |
| 3 | H18-N1-C2-O3 -171°; N1-C2-N4-C5 -169°; N7-C8-S9-C10 50°; C8-S9-C10-N11 144°; N12-C13-C14-C15 -16°; hydrogen bond O16-H···N12 2.09 Å; hydrogen bond N17-H···N7 2.13 Å | 3.83 |

O=C(Nc1cccc2ocnc12)N[C@@H]1CCNCN1

| conformer | shape | relative energy (kJ/mol) |
| --- | --- | --- |
| 1 | O1-C2-N3-C4 0°; C2-N3-C4-C5 7°; O1-C2-N13-C14 -10°; C2-N13-C14-C15 -77°; N13 on C14 equatorial | 0.00 |
| 2 | O1-C2-N3-C4 178°; C2-N3-C4-C5 -31°; O1-C2-N13-C14 10°; C2-N13-C14-C15 -172°; N13 on C14 equatorial | 2.60 |
| 3 | O1-C2-N3-C4 0°; C2-N3-C4-C5 -5°; O1-C2-N13-C14 11°; C2-N13-C14-C15 -74°; N13 on C14 equatorial | 3.74 |
| 4 | O1-C2-N3-C4 -4°; C2-N3-C4-C5 2°; O1-C2-N13-C14 14°; C2-N13-C14-C15 -170° | 18.48 |
| 5 | O1-C2-N3-C4 -2°; C2-N3-C4-C5 7°; O1-C2-N13-C14 -13°; C2-N13-C14-C15 59°; N13 on C14 equatorial | 19.94 |

C#CCc1ccc(C)cc1

| conformer | shape | relative energy (kJ/mol) |
| --- | --- | --- |
| 1 | C2-C3-C4-C5 89° | 0.00 |
| 2 | C2-C3-C4-C5 90° | 0.02 |

Oc1cc2ccc(C(F)(F)F)cc2o1

| conformer | shape | relative energy (kJ/mol) |
| --- | --- | --- |
| 1 | H15-O1-C2-C3 180°; C6-C7-C8-F9 -152° | 0.00 |
| 2 | H15-O1-C2-C3 0°; C6-C7-C8-F9 34° | 3.95 |

C[C@@H](c1cncnn1)c1cncnc1CN[C@H](CO)[C@@H]1CCCO1

| conformer | shape | relative energy (kJ/mol) |
| --- | --- | --- |
| 1 | C1-C2-C3-C4 68°; C1-C2-C9-C10 -27°; N13-C14-C15-N16 109°; C14-C15-N16-C17 177°; C15-N16-C17-C18 -82°; hydrogen bond N16-H···O24 2.23 Å; hydrogen bond O19-H···N8 1.99 Å | 0.00 |
| 2 | C1-C2-C3-C4 73°; C1-C2-C9-C10 -16°; N13-C14-C15-N16 114°; C14-C15-N16-C17 159°; C15-N16-C17-C18 178°; hydrogen bond O19-H···O24 1.95 Å | 7.57 |
| 3 | C1-C2-C3-C4 87°; C1-C2-C9-C10 -8°; N13-C14-C15-N16 -75°; C14-C15-N16-C17 173°; C15-N16-C17-C18 -158° | 9.30 |
| 4 | C1-C2-C3-C4 16°; C1-C2-C9-C10 -56°; N13-C14-C15-N16 113°; C14-C15-N16-C17 -67°; C15-N16-C17-C18 -58°; hydrogen bond O19-H···O24 1.98 Å | 9.31 |
| 5 | C1-C2-C3-C4 84°; C1-C2-C9-C10 -10°; N13-C14-C15-N16 23°; C14-C15-N16-C17 79°; C15-N16-C17-C18 -80°; hydrogen bond O19-H···N13 2.04 Å | 15.61 |

C[C@@H](c1cncnn1)c1cncnc1CN[C@H](CO)[C@H]1CCCO1

| conformer | shape | relative energy (kJ/mol) |
| --- | --- | --- |
| 1 | C1-C2-C3-C4 -159°; C1-C2-C9-C10 118°; N13-C14-C15-N16 20°; C14-C15-N16-C17 63°; C15-N16-C17-C18 167°; hydrogen bond O19-H···N16 2.25 Å | 0.00 |
| 2 | C1-C2-C3-C4 -104°; C1-C2-C9-C10 -21°; N13-C14-C15-N16 101°; C14-C15-N16-C17 177°; C15-N16-C17-C18 -148°; hydrogen bond O19-H···N16 2.21 Å | 6.66 |
| 3 | C1-C2-C3-C4 -177°; C1-C2-C9-C10 -94°; N13-C14-C15-N16 -128°; C14-C15-N16-C17 86°; C15-N16-C17-C18 -70°; hydrogen bond O19-H···O24 1.90 Å | 11.20 |
| 4 | C1-C2-C3-C4 165°; C1-C2-C9-C10 107°; N13-C14-C15-N16 64°; C14-C15-N16-C17 -169°; C15-N16-C17-C18 -52° | 12.80 |
| 5 | C1-C2-C3-C4 75°; C1-C2-C9-C10 -17°; N13-C14-C15-N16 112°; C14-C15-N16-C17 -78°; C15-N16-C17-C18 -82°; hydrogen bond O19-H···O24 1.95 Å | 13.14 |